Acidities of CC1CCC(CO)C1 (calculated, isolated molecules, 298.15 K, machine-learned potential, ±0.5 kcal/mol):

ion formed,atom,deprotonation enthalpy (kcal/mol)
CC1CCC(C[O-])C1,O,373.6